Computed positions (bohr), relaxed molecules. Atoms in the order of the SMILES, hydrogens last

| atom | x (bohr) | y (bohr) | z (bohr) |
| --- | --- | --- | --- |
| C1 | -2.936 | 2.188 | 0.575 |
| O2 | -1.241 | 0.619 | -0.749 |
| C3 | 0.421 | -0.673 | 0.896 |
| C4 | 2.240 | -2.126 | -0.744 |
| O5 | 3.654 | -0.485 | -2.309 |
| H6 | -1.922 | 3.622 | 1.666 |
| H7 | -4.113 | 1.085 | 1.867 |
| H8 | -4.133 | 3.110 | -0.811 |
| H9 | 1.448 | 0.686 | 2.072 |
| H10 | -0.636 | -1.957 | 2.130 |
| H11 | 3.587 | -3.144 | 0.431 |
| H12 | 1.187 | -3.498 | -1.875 |
| H13 | 2.445 | 0.576 | -3.153 |

SMILES: COCCO


| atom | x (bohr) | y (bohr) | z (bohr) |
| --- | --- | --- | --- |
| C1 | -0.934 | -5.572 | 1.582 |
| C2 | -0.061 | -3.221 | 1.911 |
| C3 | 1.334 | -2.396 | 4.243 |
| C4 | -0.420 | -1.324 | 0.014 |
| C5 | -0.648 | 0.368 | -1.501 |
| C6 | -0.940 | 2.370 | -3.360 |
| C7 | 0.258 | 4.840 | -2.567 |
| O8 | 1.370 | 5.255 | -0.640 |
| O9 | -0.099 | 6.597 | -4.383 |
| H10 | -0.649 | -6.994 | 3.021 |
| H11 | -1.930 | -6.105 | -0.116 |
| H12 | 0.345 | -0.838 | 5.157 |
| H13 | 1.506 | -3.955 | 5.572 |
| H14 | 3.214 | -1.718 | 3.752 |
| H15 | -2.932 | 2.742 | -3.742 |
| H16 | -0.107 | 1.827 | -5.167 |
| H17 | 0.699 | 8.123 | -3.779 |

SMILES: C=C(C)C#CCC(=O)O